**Electron affinities of radicals (calculated, isolated molecules, 298.15 K, machine-learned potential, ±2 kJ/mol)**

radical: anion; electron affinity (kJ/mol)
O=C1CCC[C]1S: O=C1CCC[C-]1S; 155.5
O=C1[CH]CCC1[SiH3]: O=C1[CH-]CCC1[SiH3]; 181.7
O=C1[CH]CCC1c1ccccc1: O=C1[CH-]CCC1c1ccccc1; 183.5
O=C1CCC[C]1c1ccccc1: O=C1CCC[C-]1c1ccccc1; 192.2
O=C1[CH]CCC1c1ccc(F)cc1: O=C1[CH-]CCC1c1ccc(F)cc1; 194.1
O=C1CCC[C]1c1ccc(F)cc1: O=C1CCC[C-]1c1ccc(F)cc1; 199.6
O=C1[CH]CCC1c1ccc(Cl)cc1: O=C1[CH-]CCC1c1ccc(Cl)cc1; 199.8
O=C1[CH]CCC1c1ccncc1: O=C1[CH-]CCC1c1ccncc1; 204.1
O=C1[CH]CCC1S: O=C1[CH-]CCC1S; 204.8
O=C1CCC[C]1OC(F)(F)F: O=C1CCC[C-]1OC(F)(F)F; 204.8
O=C1CCC[C]1[SiH3]: O=C1CCC[C-]1[SiH3]; 207.3
O=C1[CH]CCC1OC(F)(F)F: O=C1[CH-]CCC1OC(F)(F)F; 208.3
O=C1[CH]CCC1c1ccc(C(F)(F)F)cc1: O=C1[CH-]CCC1c1ccc(C(F)(F)F)cc1; 209.7
O=C1CCC[C]1c1ccc(Cl)cc1: O=C1CCC[C-]1c1ccc(Cl)cc1; 211.1
O=C1CCC[C]1c1ccncc1: O=C1CCC[C-]1c1ccncc1; 231.3
O=C1CCC[C]1c1ccc(C(F)(F)F)cc1: O=C1CCC[C-]1c1ccc(C(F)(F)F)cc1; 233.4
O=C1CCCC1[S]: O=C1CCCC1[S-]; 244.4